**Bond dissociation enthalpies of N#CCOC(=O)C(O)Br, calculated (gas phase, 298.15 K, some bonds left out, from a machine-learned potential, ±2 kJ/mol)**

bond	radicals formed	bond dissociation enthalpy (kJ/mol)
C-C	[C]#N + [CH2]OC(=O)C(O)Br	474.9
C-O	N#CC[O] + O=[C]C(O)Br	422.5
C-C	N#CCO[C]=O + O[CH]Br	374.7
C-O	N#CCOC(=O)[CH]Br + [OH] (hydroxyl radical)	379.8
C-Br	N#CCOC(=O)[CH]O + [Br] (bromine atom)	227.4
C-H	N#C[CH]OC(=O)C(O)Br + [H] (hydrogen atom)	383.3
C-H	N#CCOC(=O)[C](O)Br + [H] (hydrogen atom)	376.2
O-H	N#CCOC(=O)C([O])Br + [H] (hydrogen atom)	465.7